Bonds broken and formed (computed, isolated molecules, 298.15 K, bond dissociation enthalpies in kJ/mol, machine-learned potential, ±2 kJ/mol)

CC(=O)c1ccc2cc(S)oc2c1 + water, O -> O=C(O)c1ccc2cc(S)oc2c1 + methane, C
Broken: C-C in CC(=O)c1ccc2cc(S)oc2c1 355, O-H in water, O 496
Formed: C-O in O=C(O)c1ccc2cc(S)oc2c1 458, C-H in methane, C 438
ΔH = 851 - 896 = -45 kJ/mol